Reaction energies (calculated, gas phase, 298.15 K, ±2 kJ/mol)

reaction,ΔH (kJ/mol),Gibbs energy of reaction (kJ/mol)
CC(=O)NC=CC1CC1 + [H][H] = CC(=O)NC=CC(C)C,-153.9,-121.7
CC(=O)NC=CC1CC1 + C = CC + O=CNC=CC1CC1,37.8,37.2
NCCC=NCC(=O)O + CN = CNC(=O)CN=CCCN + O,-36.7,-35.9
NCCC=NCC(=O)O = CN=CCCN + O=C=O,-33.8,-77.2
CCOc1ncsc1F + ClCl = Fc1scnc1OCCCl + Cl,-113.0,-108.9
CCOc1ncsc1F + O[N+](=O)[O-] = CCOc1nc([N+](=O)[O-])sc1F + O,-103.2,-97.5
CCC1CCN=N1 + ClCl = ClCCC1CCN=N1 + Cl,-121.3,-119.2
CCC1CCN=N1 + ClCl = CC(Cl)C1CCN=N1 + Cl,-130.1,-127.1
CC(O)Br + C = CC + OCBr,33.6,29.5
CC(O)Br + ClCl = OC(Br)CCl + Cl,-110.6,-107.8